Geometry (computed, gas phase, Å, at the energy minimum)

30
C11H17NSi
H -3.5096 0.2239 2.4447
H -2.6505 -1.3108 2.3413
C -3.1778 -0.5560 1.7577
H 3.1408 -1.7983 -2.5622
H -0.8279 1.6106 1.9685
H 1.6416 -1.5653 2.0906
H 1.8598 -2.3371 -0.5211
H -0.8414 -0.8283 -1.4938
H 2.3814 1.6744 0.8719
C -1.5440 -1.2064 -0.7494
C 2.9723 -1.0352 -1.8155
N 0.1774 -0.1973 1.9782
C 3.4822 0.2455 -1.9991
C 2.2503 -1.3380 -0.6668
C -2.9020 1.5278 -0.4804
C 1.2454 -0.7245 1.5230
H -4.0643 -1.0174 1.3201
C 2.0117 -0.3610 0.3003
H -2.4099 -1.6096 -1.2771
H -3.8408 1.1909 -0.9227
H 4.0490 0.4815 -2.8885
H 3.6761 2.2122 -1.1600
H -1.0609 -2.0299 -0.2214
H 0.1002 1.3496 0.4842
C 2.5374 0.9188 0.1140
C 3.2693 1.2194 -1.0288
H -2.2728 1.9097 -1.2857
C -0.5046 0.8541 1.2497
Si -2.0574 0.1380 0.4400
H -3.1310 2.3588 0.1884
SMILES: C[Si](C)(C)C/N=C\c1ccccc1

25
C9H12BNO2
H 0.9344 3.2121 -1.8351
O -0.1783 -3.7697 1.6178
H -0.8933 -1.0006 -0.0256
C 0.4564 2.1027 -0.0668
C -0.4073 0.1139 -1.7838
H 1.0637 -1.3762 1.0845
H 0.7839 2.8892 0.6012
C -0.4744 -0.0813 -0.4105
B -0.3152 -2.6175 2.3274
H -1.3048 -1.6209 3.6277
H 0.9600 2.1917 -4.0770
H -0.4532 1.6619 2.4647
C -0.0287 0.9083 0.4681
H -0.7759 1.9180 -4.1751
C 0.1077 1.2933 -2.3210
H 0.3331 0.5608 -4.3279
H 1.6119 -1.7154 2.7193
C 0.7335 -1.4511 2.1223
N 0.2049 -0.2170 2.6849
H -0.7600 -0.6639 -2.4487
H -0.8522 -4.4115 1.8526
C 0.1627 1.5014 -3.8077
C 0.5375 2.2855 -1.4408
C -0.1020 0.7727 1.9423
O -1.3441 -2.4863 3.2069
SMILES: Cc1ccc(/C=N\CB(O)O)cc1

21
C9H10BrN
H 1.5203 -1.5439 1.6480
H -2.8780 -1.2268 0.0402
C -2.0132 0.4307 -1.0076
H -3.1146 1.1406 -2.7102
H -4.0175 0.0330 -1.6728
C 0.3487 0.7977 -0.5980
C -1.9765 -0.6560 -0.1384
H -0.7796 -1.8606 1.1752
C 1.6041 -0.6885 0.9668
C 0.3762 -0.2929 0.2771
H -3.7380 1.6951 -1.1626
C -3.2918 0.8435 -1.6778
H 4.6976 -0.6743 0.9159
H 1.2601 1.3528 -0.7674
H -0.8460 1.9928 -1.9059
H 3.6201 -1.5172 2.0788
N 2.7132 -0.0814 0.7977
C 3.8207 -0.5861 1.5468
C -0.7942 -1.0145 0.4997
C -0.8320 1.1488 -1.2282
Br 4.3204 0.7071 2.9227
SMILES: Cc1ccc(/C=N/CBr)cc1

28
C12H15N
H 1.0857 4.2041 -0.7012
C -0.2200 -1.4994 -1.0166
H -3.3874 -2.4311 0.9836
C 2.3872 1.3990 0.8946
H 3.3621 4.6861 0.2688
C 2.7427 3.9568 0.7669
H 0.2162 0.4700 1.7856
C -0.4488 -0.9078 0.2295
H 0.6732 -1.2305 -1.5621
H -3.9459 -4.1100 -0.6406
C 1.3836 3.6674 0.1859
H 2.9205 2.5230 -0.9087
H -2.7534 -4.5888 -1.8504
H 1.9900 1.6506 1.8888
H -1.7801 -0.8012 1.9063
H 0.5810 3.4474 0.8755
H -0.9382 -2.8675 -2.4930
C 2.4816 2.6537 0.0702
C -1.1256 -2.4120 -1.5289
C -2.2816 -2.7625 -0.8214
H 3.3822 0.9701 1.0284
H -3.8616 -3.2657 -2.1841
C -3.2646 -3.7378 -1.4030
C -1.5957 -1.2524 0.9392
C -2.5019 -2.1712 0.4186
N 1.5645 0.4128 0.2205
C 0.4922 0.0610 0.8047
H 2.8423 3.9361 1.8425
SMILES: Cc1ccc(/C=N/CC2CC2)cc1